**Computed geometry (gas phase, Å, at the energy minimum)**

19
C5H10O3S
C -0.982 1.755 -0.587
C 1.455 -1.273 0.594
H 2.598 0.506 0.591
C 2.762 -0.560 0.438
H -0.661 -2.511 0.086
H -1.098 -1.506 -1.329
H -2.948 1.390 0.211
H 3.147 -0.695 -0.569
H -2.591 0.470 -1.256
O 0.620 -0.971 -0.432
O -0.387 2.216 0.607
C -2.170 0.844 -0.322
H -0.312 1.453 1.192
H -0.250 1.237 -1.211
H 3.466 -0.933 1.172
O 1.148 -2.002 1.498
C -0.700 -1.504 -0.318
S -1.774 -0.554 0.759
H -1.323 2.639 -1.125

Structure: CC(=O)OCSCCO